Reaction thermochemistry, computed (gas phase, 298.15 K, machine-learned potential, ±4 kJ/mol)

reaction: type; heat of reaction (kJ/mol); ΔG (kJ/mol)
- CC(C)c1cc2cccc(C=O)c2[nH]1 + C → C=O + Cc1cccc2cc(C(C)C)[nH]c12: exchange of groups with methane; 74; 66
- CC(C)c1cc2cccc(C=O)c2[nH]1 + CN → CN=Cc1cccc2cc(C(C)C)[nH]c12 + O: imine formation with methylamine; -23; -17
- CC(C)c1cc2cccc(C=O)c2[nH]1 + NO → CC(C)c1cc2cccc(C=NO)c2[nH]1 + O: oxime formation; -49; -43
- CC(C)c1cc2cccc(C=O)c2[nH]1 + CO → COC(O)c1cccc2cc(C(C)C)[nH]c12: addition of methanol to the carbonyl group; -19; 33
- CC(C)c1cc2cccc(C=O)c2[nH]1 + ClCl → CC(C)c1cc2ccc(Cl)c(C=O)c2[nH]1 + Cl: chlorination of the aromatic ring; -116; -114
- CC(C)c1cc2cccc(C=O)c2[nH]1 + ClCl → CC(CCl)c1cc2cccc(C=O)c2[nH]1 + Cl: chlorination of a saturated carbon; -118; -116
- CC(C)c1cc2cccc(C=O)c2[nH]1 + O[N+](=O)[O-] → CC(C)c1cc2cc([N+](=O)[O-])cc(C=O)c2[nH]1 + O: nitration of the aromatic ring with nitric acid; -132; -126
- CC(C)c1cc2cccc(C=O)c2[nH]1 + ClCl → CC(C)c1cc2c(Cl)ccc(C=O)c2[nH]1 + Cl: chlorination of the aromatic ring; -127; -125